Calculated geometry (gas phase, Å, at the energy minimum):

17
C6H7FO3
O 0.3314 1.8430 -1.5192
C 0.2530 -0.3591 -0.5735
F -2.7391 1.1556 1.9551
H -0.7701 -0.3603 -0.9402
H 1.1252 -0.8043 1.4058
H -1.3433 2.3886 1.2092
H 2.0461 0.8651 -1.0979
C -1.6170 1.3342 1.1557
H 0.8486 -3.0213 -2.2291
O 0.2900 -2.2815 -1.9561
H -1.8928 1.1037 0.1291
C 0.3165 -0.2640 0.9323
C 0.9946 -1.5792 -1.0548
H -0.3823 0.4903 2.7448
O 2.1071 -1.8724 -0.7041
C 0.9448 0.8855 -1.1273
C -0.5130 0.4761 1.6701
SMILES: O=C[C@H](/C=C\CF)C(=O)O